## Reaction thermochemistry, calculated (gas phase, 298.15 K, machine-learned potential, ±0.6 kcal/mol)

{"reaction": "CC1CCC(CO)C1 + ClCl = CC1(Cl)CCC(CO)C1 + Cl", "type": "chlorination of a saturated carbon", "heat_of_reaction_kcal_per_mol": -34.8}
{"reaction": "CC1CCC(CO)C1 = C=C1CCC(C)C1 + O", "type": "loss of water", "heat_of_reaction_kcal_per_mol": 6.1}
{"reaction": "CC1CCC(CO)C1 = CC1CCC(C=O)C1 + [H][H]", "type": "loss of hydrogen from the alcohol", "heat_of_reaction_kcal_per_mol": 16.4}
{"reaction": "CC1CCC(CO)C1 + C = CC1CCC(C)C1 + CO", "type": "exchange of groups with methane", "heat_of_reaction_kcal_per_mol": 5.9}
{"reaction": "CC1CCC(CO)C1 + ClCl = CC1CC(CO)CC1Cl + Cl", "type": "chlorination of a saturated carbon", "heat_of_reaction_kcal_per_mol": -32.6}
{"reaction": "CC1CCC(N(C)C)C1 + ClCl = CN(C)C1CCC(CCl)C1 + Cl", "type": "chlorination of a saturated carbon", "heat_of_reaction_kcal_per_mol": -29.1}
{"reaction": "CC1CCC(N(C)C)C1 + ClCl = CC1CC(Cl)C(N(C)C)C1 + Cl", "type": "chlorination of a saturated carbon", "heat_of_reaction_kcal_per_mol": -31.6}
{"reaction": "CCC1CCC(Br)C1 + ClCl = CCC1CCC(Br)C1Cl + Cl", "type": "chlorination of a saturated carbon", "heat_of_reaction_kcal_per_mol": -31.2}
{"reaction": "CCC1CCC(Br)C1 + C = CC + CC1CCC(Br)C1", "type": "exchange of groups with methane", "heat_of_reaction_kcal_per_mol": 2.9}
{"reaction": "CCC1CCC(Br)C1 + Cl = CCC1CCC(Cl)C1 + Br", "type": "exchange of bromine for chlorine", "heat_of_reaction_kcal_per_mol": 1.9}
{"reaction": "CCC1CCC(Br)C1 = CCC1C=CCC1 + Br", "type": "loss of hydrogen bromide", "heat_of_reaction_kcal_per_mol": 16.5}
{"reaction": "CCC1CCC(Br)C1 + ClCl = CCC1CC(Cl)C(Br)C1 + Cl", "type": "chlorination of a saturated carbon", "heat_of_reaction_kcal_per_mol": -31.1}
{"reaction": "CCC1CCC(Br)C1 = CCC1CC=CC1 + Br", "type": "loss of hydrogen bromide", "heat_of_reaction_kcal_per_mol": 16.5}
{"reaction": "CCC1CCC(Br)C1 + N = CCC1CCC(N)C1 + Br", "type": "exchange of bromine for amino", "heat_of_reaction_kcal_per_mol": 5.8}
{"reaction": "CCC1CCC(C=O)C1 + OO = CCC1CCC(C(=O)O)C1 + O", "type": "oxidation of the C(=O)-H group with hydrogen peroxide", "heat_of_reaction_kcal_per_mol": -88.3}
{"reaction": "CCC1CCC(C=O)C1 + C#N = CCC1CCC(C(O)C#N)C1", "type": "addition of hydrogen cyanide to the carbonyl group", "heat_of_reaction_kcal_per_mol": -13.8}
{"reaction": "CCC1CCC(C=O)C1 + CO = CCC1CCC(C(O)OC)C1", "type": "addition of methanol to the carbonyl group", "heat_of_reaction_kcal_per_mol": -11.6}
{"reaction": "CCC1CCC(C=O)C1 + ClCl = CCC1CC(C=O)CC1Cl + Cl", "type": "chlorination of a saturated carbon", "heat_of_reaction_kcal_per_mol": -32.1}
{"reaction": "CCC1CCC(C=O)C1 + O = CCC1CCC(C(O)O)C1", "type": "hydration of the carbonyl group", "heat_of_reaction_kcal_per_mol": -6.8}
{"reaction": "CCC1CCC(C=O)C1 + C = CC + CC1CCC(C=O)C1", "type": "exchange of groups with methane", "heat_of_reaction_kcal_per_mol": 2.7}
{"reaction": "CCC1CCC(C=O)C1 + ClCl = CCC1CC(Cl)C(C=O)C1 + Cl", "type": "chlorination of a saturated carbon", "heat_of_reaction_kcal_per_mol": -30.9}
{"reaction": "CCC1CCC(C=O)C1 + NO = CCC1CCC(C=NO)C1 + O", "type": "oxime formation", "heat_of_reaction_kcal_per_mol": -12.6}
{"reaction": "CCC1CCC(SC)C1 + ClCl = CCC1CCC(SC)C1Cl + Cl", "type": "chlorination of a saturated carbon", "heat_of_reaction_kcal_per_mol": -32.6}
{"reaction": "CCC1CCC(SC)C1 + C = CC + CSC1CCC(C)C1", "type": "exchange of groups with methane", "heat_of_reaction_kcal_per_mol": 2.6}
{"reaction": "CCC1CCC(SC)C1 + OO = CCC1CCC(S(C)=O)C1 + O", "type": "oxidation of the sulfur atom with hydrogen peroxide", "heat_of_reaction_kcal_per_mol": -54.3}
{"reaction": "CCC1CCC(SC)C1 + ClCl = CSC1CCC(C(C)Cl)C1 + Cl", "type": "chlorination of a saturated carbon", "heat_of_reaction_kcal_per_mol": -32.5}
{"reaction": "CSC1CCC(C=O)C1 + NO = CSC1CCC(C=NO)C1 + O", "type": "oxime formation", "heat_of_reaction_kcal_per_mol": -10.9}
{"reaction": "CSC1CCC(C=O)C1 + OO = CSC1CCC(C(=O)O)C1 + O", "type": "oxidation of the C(=O)-H group with hydrogen peroxide", "heat_of_reaction_kcal_per_mol": -87.3}
{"reaction": "CSC1CCC(C=O)C1 + ClCl = CSC1CC(Cl)C(C=O)C1 + Cl", "type": "chlorination of a saturated carbon", "heat_of_reaction_kcal_per_mol": -29.9}
{"reaction": "CSC1CCC(C=O)C1 + C#N = CSC1CCC(C(O)C#N)C1", "type": "addition of hydrogen cyanide to the carbonyl group", "heat_of_reaction_kcal_per_mol": -12.1}
{"reaction": "CSC1CCC(C=O)C1 + ClCl = CSC1CC(C=O)CC1Cl + Cl", "type": "chlorination of a saturated carbon", "heat_of_reaction_kcal_per_mol": -29.6}
{"reaction": "CSC1CCC(C=O)C1 + CO = COC(O)C1CCC(SC)C1", "type": "addition of methanol to the carbonyl group", "heat_of_reaction_kcal_per_mol": -10.3}
{"reaction": "CSC1CCC(C=O)C1 + C = C=O + CSC1CCC(C)C1", "type": "exchange of groups with methane", "heat_of_reaction_kcal_per_mol": 12.4}
{"reaction": "CSC1CCC(C=O)C1 + O = CSC1CCC(C(O)O)C1", "type": "hydration of the carbonyl group", "heat_of_reaction_kcal_per_mol": -5.4}
{"reaction": "CSC1CCC(CO)C1 + C = CO + CSC1CCC(C)C1", "type": "exchange of groups with methane", "heat_of_reaction_kcal_per_mol": 5.8}
{"reaction": "CSC1CCC(CO)C1 + ClCl = CSC1(Cl)CCC(CO)C1 + Cl", "type": "chlorination of a saturated carbon", "heat_of_reaction_kcal_per_mol": -32.6}
{"reaction": "CSC1CCC(CO)C1 = C=C1CCC(SC)C1 + O", "type": "loss of water", "heat_of_reaction_kcal_per_mol": 6.5}
{"reaction": "CSC1CCC(CO)C1 + OO = CS(=O)C1CCC(CO)C1 + O", "type": "oxidation of the sulfur atom with hydrogen peroxide", "heat_of_reaction_kcal_per_mol": -56.4}
{"reaction": "CSC1CCC(CO)C1 = CSC1CCC(C=O)C1 + [H][H]", "type": "loss of hydrogen from the alcohol", "heat_of_reaction_kcal_per_mol": 15.0}
{"reaction": "CSC1CCC(CO)C1 + ClCl = CSC1CC(Cl)C(CO)C1 + Cl", "type": "chlorination of a saturated carbon", "heat_of_reaction_kcal_per_mol": -31.8}
{"reaction": "CSC1CCC(Cl)C1 = CSC1C=CCC1 + Cl", "type": "loss of hydrogen chloride", "heat_of_reaction_kcal_per_mol": 13.8}
{"reaction": "CSC1CCC(Cl)C1 + ClCl = CSC1CC(Cl)C(Cl)C1 + Cl", "type": "chlorination of a saturated carbon", "heat_of_reaction_kcal_per_mol": -30.0}
{"reaction": "CSC1CCC(Cl)C1 = CSC1CC=CC1 + Cl", "type": "loss of hydrogen chloride", "heat_of_reaction_kcal_per_mol": 15.0}
{"reaction": "CSC1CCC(Cl)C1 + ClCl = CSC1CC(Cl)CC1Cl + Cl", "type": "chlorination of a saturated carbon", "heat_of_reaction_kcal_per_mol": -30.2}
{"reaction": "CSC1CCC(Cl)C1 + OO = CS(=O)C1CCC(Cl)C1 + O", "type": "oxidation of the sulfur atom with hydrogen peroxide", "heat_of_reaction_kcal_per_mol": -54.3}
{"reaction": "CSC1CCC(Cl)C1 + O = CSC1CCC(O)C1 + Cl", "type": "exchange of chlorine for hydroxyl", "heat_of_reaction_kcal_per_mol": 5.5}
{"reaction": "CSC1CCC(F)C1 + OO = CS(=O)C1CCC(F)C1 + O", "type": "oxidation of the sulfur atom with hydrogen peroxide", "heat_of_reaction_kcal_per_mol": -54.8}
{"reaction": "CSC1CCC(F)C1 + ClCl = CSC1CCC(F)C1Cl + Cl", "type": "chlorination of a saturated carbon", "heat_of_reaction_kcal_per_mol": -29.3}
{"reaction": "CSC1CCC(F)C1 + ClCl = FC1CCC(SCCl)C1 + Cl", "type": "chlorination of a saturated carbon", "heat_of_reaction_kcal_per_mol": -27.5}
{"reaction": "ClC1CCC(Br)C1 + Cl = ClC1CCC(Cl)C1 + Br", "type": "exchange of bromine for chlorine", "heat_of_reaction_kcal_per_mol": 1.9}
{"reaction": "ClC1CCC(Br)C1 + ClCl = ClC1CC(Cl)C(Br)C1 + Cl", "type": "chlorination of a saturated carbon", "heat_of_reaction_kcal_per_mol": -29.6}
{"reaction": "ClC1CCC(Br)C1 + O = OC1CCC(Br)C1 + Cl", "type": "exchange of chlorine for hydroxyl", "heat_of_reaction_kcal_per_mol": 4.3}
{"reaction": "ClC1CCC(Br)C1 + N = NC1CCC(Cl)C1 + Br", "type": "exchange of bromine for amino", "heat_of_reaction_kcal_per_mol": 4.3}
{"reaction": "ClC1CCC(Br)C1 = ClC1CC=CC1 + Br", "type": "loss of hydrogen bromide", "heat_of_reaction_kcal_per_mol": 15.8}
{"reaction": "ClC1CCC(Br)C1 = BrC1CC=CC1 + Cl", "type": "loss of hydrogen chloride", "heat_of_reaction_kcal_per_mol": 14.1}
{"reaction": "ClC1CCC(Br)C1 = BrC1C=CCC1 + Cl", "type": "loss of hydrogen chloride", "heat_of_reaction_kcal_per_mol": 12.7}
{"reaction": "ClC1CCC(Br)C1 = ClC1C=CCC1 + Br", "type": "loss of hydrogen bromide", "heat_of_reaction_kcal_per_mol": 15.2}
{"reaction": "ClC1CCC(Cl)C1 = ClC1C=CCC1 + Cl", "type": "loss of hydrogen chloride", "heat_of_reaction_kcal_per_mol": 13.3}
{"reaction": "ClC1CCC(Cl)C1 + O = OC1CCC(Cl)C1 + Cl", "type": "exchange of chlorine for hydroxyl", "heat_of_reaction_kcal_per_mol": 4.2}
{"reaction": "ClC1CCC(Cl)C1 + ClCl = ClC1CC(Cl)C(Cl)C1 + Cl", "type": "chlorination of a saturated carbon", "heat_of_reaction_kcal_per_mol": -29.5}
{"reaction": "ClC1CCC(Cl)C1 + ClCl = ClC1CCC(Cl)(Cl)C1 + Cl", "type": "chlorination of a saturated carbon", "heat_of_reaction_kcal_per_mol": -27.9}
{"reaction": "ClC1CCC(Cl)C1 = ClC1CC=CC1 + Cl", "type": "loss of hydrogen chloride", "heat_of_reaction_kcal_per_mol": 13.9}
{"reaction": "FC1CCC(F)C1 + ClCl = FC1CCC(F)C1Cl + Cl", "type": "chlorination of a saturated carbon", "heat_of_reaction_kcal_per_mol": -26.4}
{"reaction": "FC1CCC(F)C1 + ClCl = FC1CCC(F)(Cl)C1 + Cl", "type": "chlorination of a saturated carbon", "heat_of_reaction_kcal_per_mol": -31.0}